Conformers, computed (gas phase, atoms numbered as in the SMILES, hydrogens last, ±0.4 kJ/mol)

C=CC/N=C/C=C\c1ccc(F)cc1

conformer	shape	energy above the lowest (kJ/mol)
1	C1-C2-C3-N4 -127°; C2-C3-N4-C5 117°; N4-C5-C6-C7 173°; C6-C7-C8-C9 -41°	0.00
2	C1-C2-C3-N4 4°; C2-C3-N4-C5 -120°; N4-C5-C6-C7 -175°; C6-C7-C8-C9 41°	0.11
3	C1-C2-C3-N4 -123°; C2-C3-N4-C5 -118°; N4-C5-C6-C7 -175°; C6-C7-C8-C9 -139°	3.12

C=CC/N=C\C=C/c1ccc(F)cc1

conformer	shape	energy above the lowest (kJ/mol)
1	C1-C2-C3-N4 8°; C2-C3-N4-C5 -90°; N4-C5-C6-C7 -165°; C6-C7-C8-C9 -146°	0.00
2	C1-C2-C3-N4 131°; C2-C3-N4-C5 -92°; N4-C5-C6-C7 -165°; C6-C7-C8-C9 -145°	1.42
3	C1-C2-C3-N4 0°; C2-C3-N4-C5 171°; N4-C5-C6-C7 -166°; C6-C7-C8-C9 -144°	2.31
4	C1-C2-C3-N4 -123°; C2-C3-N4-C5 96°; N4-C5-C6-C7 -162°; C6-C7-C8-C9 36°	3.50

C=CC/N=C\C=C\c1ccc(F)cc1

conformer	shape	energy above the lowest (kJ/mol)
1	C1-C2-C3-N4 8°; C2-C3-N4-C5 -84°; N4-C5-C6-C7 -179°; C6-C7-C8-C9 -174°	0.00
2	C1-C2-C3-N4 130°; C2-C3-N4-C5 -86°; N4-C5-C6-C7 -179°; C6-C7-C8-C9 10°	1.50
3	C1-C2-C3-N4 1°; C2-C3-N4-C5 -176°; N4-C5-C6-C7 179°; C6-C7-C8-C9 178°	2.00
4	C1-C2-C3-N4 -130°; C2-C3-N4-C5 160°; N4-C5-C6-C7 180°; C6-C7-C8-C9 3°	2.91
5	C1-C2-C3-N4 -119°; C2-C3-N4-C5 -83°; N4-C5-C6-C7 179°; C6-C7-C8-C9 -177°	3.46

CO[C@]12CSCC[C@H]1[C@@H](O)NN2

conformer	shape	energy above the lowest (kJ/mol)
1	C1-O2-C3-C4 -57°; C8-C9-O10-H24 166°	0.00
2	C1-O2-C3-C4 -175°; C8-C9-O10-H24 164°	3.98
3	C1-O2-C3-C4 -56°; C8-C9-O10-H24 -169°; O2 on C3 equatorial; N12 on C3 axial; C9 on C8 equatorial	14.68
4	C1-O2-C3-C4 52°; C8-C9-O10-H24 -174°	19.43

CO[C@](O)(C[S@](C)=O)B(O)O

conformer	shape	energy above the lowest (kJ/mol)
1	C1-O2-C3-O4 -64°; O2-C3-O4-H15 -72°; O2-C3-C5-S6 53°; C3-C5-S6-C7 165°; O2-C3-B9-O10 -123°; hydrogen bond O4-H···O8 1.85 Å; hydrogen bond O10-H···O4 2.10 Å	0.00
2	C1-O2-C3-O4 57°; O2-C3-O4-H15 91°; O2-C3-C5-S6 -176°; C3-C5-S6-C7 152°; O2-C3-B9-O10 67°; hydrogen bond O4-H···O11 2.17 Å	32.48
3	C1-O2-C3-O4 -65°; O2-C3-O4-H15 -55°; O2-C3-C5-S6 -169°; C3-C5-S6-C7 -84°; O2-C3-B9-O10 -125°; hydrogen bond O10-H···O4 2.18 Å	36.02
4	C1-O2-C3-O4 -70°; O2-C3-O4-H15 -55°; O2-C3-C5-S6 176°; C3-C5-S6-C7 164°; O2-C3-B9-O10 -112°	42.85

OCO/N=C/O/N=C/C(=N\O)c1nc(F)n[nH]1

conformer	shape	energy above the lowest (kJ/mol)
1	H18-O1-C2-O3 -74°; O1-C2-O3-N4 70°; C2-O3-N4-C5 -173°; N4-C5-O6-N7 2°; C5-O6-N7-C8 -175°; hydrogen bond O11-H···N7 1.74 Å	0.00
2	H18-O1-C2-O3 77°; O1-C2-O3-N4 -72°; C2-O3-N4-C5 171°; N4-C5-O6-N7 -3°; C5-O6-N7-C8 175°; hydrogen bond N17-H···N7 2.06 Å	2.76
3	H18-O1-C2-O3 -84°; O1-C2-O3-N4 73°; C2-O3-N4-C5 -178°; N4-C5-O6-N7 -7°; C5-O6-N7-C8 172°; hydrogen bond N17-H···N7 2.03 Å	3.26
4	H18-O1-C2-O3 69°; O1-C2-O3-N4 -175°; C2-O3-N4-C5 -175°; N4-C5-O6-N7 -1°; C5-O6-N7-C8 180°; hydrogen bond N17-H···N7 2.07 Å	14.95